Conformers (computed, gas phase, atoms numbered as in the SMILES, hydrogens last, from a machine-learned potential, ±0.4 kJ/mol):

C[C@@H]1[C@H](C)c2cnnnc2[C@H]1[Si](C)(C)C

conformer  shape                  ΔE (kJ/mol)
1          C10-C11-Si12-C13 180°  0.0
2          C10-C11-Si12-C13 45°   2.7

COC(=O)CO/C=C\Cl

conformer  shape                                                                 ΔE (kJ/mol)
1          C1-O2-C3-O4 0°; O2-C3-C5-O6 172°; C3-C5-O6-C7 71°; C5-O6-C7-C8 173°   0.0
2          C1-O2-C3-O4 -1°; O2-C3-C5-O6 -6°; C3-C5-O6-C7 78°; C5-O6-C7-C8 -171°  2.6
3          C1-O2-C3-O4 1°; O2-C3-C5-O6 9°; C3-C5-O6-C7 -77°; C5-O6-C7-C8 178°    2.6
4          C1-O2-C3-O4 -2°; O2-C3-C5-O6 -176°; C3-C5-O6-C7 72°; C5-O6-C7-C8 4°   4.9

CCC[C@@H](C#N)CC=O

conformer  shape                                                                  ΔE (kJ/mol)
1          C1-C2-C3-C4 179°; C2-C3-C4-C5 60°; C3-C4-C7-C8 167°; C4-C7-C8-O9 -8°   0.0
2          C1-C2-C3-C4 176°; C2-C3-C4-C5 -63°; C3-C4-C7-C8 163°; C4-C7-C8-O9 -8°  2.0
3          C1-C2-C3-C4 -177°; C2-C3-C4-C5 177°; C3-C4-C7-C8 91°; C4-C7-C8-O9 11°  2.9
4          C1-C2-C3-C4 -63°; C2-C3-C4-C5 81°; C3-C4-C7-C8 74°; C4-C7-C8-O9 5°     3.1
5          C1-C2-C3-C4 -69°; C2-C3-C4-C5 173°; C3-C4-C7-C8 94°; C4-C7-C8-O9 13°   4.3

COc1ccc(CNOC(C)=O)cc1

conformer  shape                                                                                                                          ΔE (kJ/mol)
1          C1-O2-C3-C4 178°; C5-C6-C7-N8 -94°; C6-C7-N8-O9 56°; C7-N8-O9-C10 -109°; N8-O9-C10-C11 176°; hydrogen bond N8-H···O12 2.00 Å   0.0
2          C1-O2-C3-C4 -179°; C5-C6-C7-N8 93°; C6-C7-N8-O9 -57°; C7-N8-O9-C10 110°; N8-O9-C10-C11 180°; hydrogen bond N8-H···O12 2.00 Å   0.7
3          C1-O2-C3-C4 0°; C5-C6-C7-N8 -99°; C6-C7-N8-O9 172°; C7-N8-O9-C10 -92°; N8-O9-C10-C11 -179°; hydrogen bond N8-H···O12 2.08 Å    2.5
4          C1-O2-C3-C4 0°; C5-C6-C7-N8 133°; C6-C7-N8-O9 -70°; C7-N8-O9-C10 -92°; N8-O9-C10-C11 178°; hydrogen bond N8-H···O12 2.08 Å     5.0
5          C1-O2-C3-C4 -180°; C5-C6-C7-N8 133°; C6-C7-N8-O9 -69°; C7-N8-O9-C10 -91°; N8-O9-C10-C11 178°; hydrogen bond N8-H···O12 2.08 Å  5.4

C=C(OC)c1nc([C@@H](N)B(O)OC(=O)O)n[nH]1

conformer  shape                                                                                                                       ΔE (kJ/mol)
1          C1-C2-O3-C4 0°; C1-C2-C5-N6 0°; N6-C7-C8-N9 123°; C7-C8-N9-H24 -73°; C7-C8-B10-O11 -141°; hydrogen bond O11-H···N9 2.11 Å   0.0
2          C1-C2-O3-C4 0°; C1-C2-C5-N6 1°; N6-C7-C8-N9 53°; C7-C8-N9-H24 -54°; C7-C8-B10-O11 97°; hydrogen bond O11-H···O14 1.87 Å     0.2
3          C1-C2-O3-C4 0°; C1-C2-C5-N6 -2°; N6-C7-C8-N9 169°; C7-C8-N9-H24 167°; C7-C8-B10-O11 143°; hydrogen bond O11-H···O14 1.88 Å  0.9
4          C1-C2-O3-C4 1°; C1-C2-C5-N6 1°; N6-C7-C8-N9 59°; C7-C8-N9-H24 72°; C7-C8-B10-O11 -107°                                      2.9

O=C(Oc1ncsn1)[C@H]1CC[C@@H](S(=O)(=O)N[C@@H]2CCCS2)CC1

conformer  shape                                                                                                                                   ΔE (kJ/mol)
1          O1-C2-O3-C4 -7°; C2-O3-C4-N5 -76°; O1-C2-C9-C10 7°; C11-C12-S13-O14 -176°; C12-S13-N16-C17 -68°; C2 on C9 axial; S13 on C12 equatorial  0.0
2          O1-C2-O3-C4 2°; C2-O3-C4-N5 85°; O1-C2-C9-C10 9°; C11-C12-S13-O14 -176°; C12-S13-N16-C17 -68°; C2 on C9 axial; S13 on C12 equatorial    0.7
3          O1-C2-O3-C4 2°; C2-O3-C4-N5 82°; O1-C2-C9-C10 6°; C11-C12-S13-O14 -53°; C12-S13-N16-C17 -105°; C2 on C9 axial; S13 on C12 equatorial    1.4
4          O1-C2-O3-C4 2°; C2-O3-C4-N5 81°; O1-C2-C9-C10 4°; C11-C12-S13-O14 72°; C12-S13-N16-C17 97°; C2 on C9 axial; S13 on C12 equatorial       6.9
5          O1-C2-O3-C4 2°; C2-O3-C4-N5 84°; O1-C2-C9-C10 111°; C11-C12-S13-O14 68°; C12-S13-N16-C17 -109°; C2 on C9 axial; S13 on C12 equatorial   13.7